Calculated geometry (isolated molecules, Å, at the energy minimum):

41
C14H18BrN5O2S
H -5.00 -1.46 1.48
H 1.63 -3.07 -0.19
H 1.18 -1.26 -1.94
H -0.60 -1.92 2.68
H -4.31 -0.69 0.04
H -1.96 0.35 0.28
H -0.89 -3.85 -0.75
C -4.09 -1.30 0.91
N 1.39 1.24 -2.48
H 3.06 5.62 2.53
H 3.37 5.37 -0.72
C 0.38 -0.89 -1.30
C 0.34 -3.39 1.42
H -0.44 -0.57 -1.94
C 1.81 2.31 -0.37
H 1.03 -3.56 2.25
C -0.87 -2.56 1.84
H 1.93 2.30 -4.17
C 2.39 3.41 -2.40
O 3.25 5.72 1.60
H -2.48 -1.44 -1.08
H -1.19 0.18 1.86
Br 3.08 4.85 -3.40
C -1.23 -1.65 0.65
H 0.03 -4.38 1.05
O 0.84 0.20 -0.50
H -3.00 -1.10 2.61
H -1.71 -3.19 2.15
C -1.81 -0.33 1.12
C -2.14 -2.25 -0.42
C 2.86 4.56 -0.22
C 1.90 2.31 -3.09
C -0.09 -1.97 -0.35
C 2.35 3.42 -1.00
H 1.76 2.25 0.71
N -1.02 -2.91 -1.12
S -3.65 -2.99 0.23
C 1.35 1.25 -1.16
N 2.70 4.57 1.05
N -3.12 -0.61 1.73
N 0.97 -2.57 0.39

Structure: O/N=C/c1cc(OC[C@@]23NCC[C@@]24CNCS[C@@H]4N3)ncc1Br